Calculated positions (Å) and forces (eV/Å, ±0.009), distorted molecules. Atoms in the order of the SMILES, hydrogens last

N#Cc1ccc([C@@H](O)[C@H](O)C[C@@H]2CO2)cc1

Energy above the relaxed shape: 1.612 eV

atom x y z Fx Fy Fz
N1 -3.754 -1.141 -4.403 -11.052 -3.069 -7.775
C2 -2.894 -0.912 -3.814 11.472 3.625 8.425
C3 -1.773 -0.557 -2.935 -1.881 0.567 -0.887
C4 -1.600 0.779 -2.501 -2.247 -0.010 -1.838
C5 -0.543 1.130 -1.740 0.516 2.593 0.777
C6 0.374 0.167 -1.395 0.613 -0.724 0.652
C7 1.484 0.528 -0.472 1.720 0.298 1.219
O8 2.013 1.828 -0.812 0.041 -0.656 0.459
C9 1.083 0.594 1.028 -2.441 -1.085 -0.319
O10 2.124 1.088 1.737 2.308 0.797 2.721
C11 0.664 -0.825 1.564 -1.564 1.000 -0.443
C12 0.165 -0.839 3.015 -0.029 5.298 -1.648
C13 -0.643 0.348 3.601 2.153 -2.385 -2.226
O14 0.732 0.197 3.882 0.468 -0.349 0.189
C15 0.188 -1.145 -1.803 -0.818 -0.545 -0.168
C16 -0.947 -1.559 -2.544 2.353 1.760 1.068
H17 -2.351 1.517 -2.864 0.762 -0.576 0.454
H18 -0.371 2.211 -1.418 -0.305 -1.736 -0.487
H19 2.293 -0.247 -0.466 -0.408 0.524 -0.501
H20 2.547 2.103 -0.038 -0.430 -0.277 -0.560
H21 0.288 1.358 1.098 -0.498 -0.613 -0.183
H22 1.933 1.093 2.741 0.016 -0.273 -2.409
H23 1.516 -1.478 1.454 0.313 -0.243 0.013
H24 -0.173 -1.214 0.914 0.831 0.231 0.623
H25 0.133 -1.738 3.461 -0.367 -2.942 1.647
H26 -0.877 1.140 2.942 -0.370 0.685 -0.421
H27 -1.276 0.089 4.366 -1.437 -0.165 1.779
H28 0.885 -1.900 -1.524 0.558 -0.300 0.235
H29 -1.038 -2.540 -2.879 -0.275 -1.428 -0.394

CN(C)CN(C)/C=C\C(N)=O

Energy above the relaxed shape: 0.449 eV

atom x y z Fx Fy Fz
C1 2.039 -0.934 -1.215 1.762 0.697 -0.212
N2 2.184 -0.924 0.236 0.281 -0.291 -0.783
C3 1.591 -2.136 0.798 0.218 1.219 0.507
C4 1.703 0.313 0.795 0.123 -1.290 2.405
N5 0.300 0.575 0.634 -0.843 0.029 0.217
C6 -0.657 0.102 1.620 -1.165 1.603 -1.002
C7 -0.108 1.321 -0.401 1.668 0.914 -0.841
C8 -1.320 1.516 -0.944 -0.403 1.629 -1.200
C9 -2.492 0.695 -0.820 0.586 -1.283 0.469
N10 -3.635 1.261 -1.250 -3.584 -1.309 0.300
O11 -2.460 -0.490 -0.475 -0.161 0.289 0.033
H12 1.036 -0.896 -1.592 -0.805 -0.206 -0.051
H13 2.587 -1.779 -1.644 -0.339 -0.068 0.196
H14 2.568 -0.045 -1.610 -0.292 -0.254 0.133
H15 2.135 -2.994 0.441 0.060 -0.287 -0.143
H16 0.547 -2.179 0.533 -0.556 -0.451 -0.101
H17 1.678 -2.068 1.883 -0.028 -0.218 0.010
H18 2.267 1.124 0.377 0.275 0.422 -0.232
H19 1.898 0.231 1.925 -0.163 0.348 -1.504
H20 -1.473 0.881 1.728 0.885 -0.772 -0.177
H21 -1.146 -0.803 1.326 -0.196 -0.594 -0.046
H22 -0.154 0.035 2.537 0.671 -0.343 1.344
H23 0.737 1.895 -0.862 -0.773 -0.453 0.428
H24 -1.425 2.349 -1.691 0.368 -0.912 0.848
H25 -4.518 0.687 -1.023 2.178 1.345 -0.639
H26 -3.775 2.250 -1.259 0.232 0.235 0.043